Calculated bond dissociation enthalpy by substituent (isolated molecules, 298.15 K, ±0.5 kcal/mol)

substituent	molecule	product	bond dissociation enthalpy (kcal/mol)
isopropyl	CC(C)CC(C)Cc1ccccc1	CC(C)C[CH]Cc1ccccc1 + [CH3]	88.3
chloro	CC(CCl)Cc1ccccc1	[CH3] + ClC[CH]Cc1ccccc1	88.5
methyl	CCC(C)Cc1ccccc1	CC[CH]Cc1ccccc1 + [CH3]	88.7
H	CC(C)Cc1ccccc1	[CH3] + C[CH]Cc1ccccc1	89.1
phenyl	CC(Cc1ccccc1)Cc1ccccc1	[CH3] + [CH](Cc1ccccc1)Cc1ccccc1	89.1

substituent	molecule	product	bond dissociation enthalpy (kcal/mol)
mercapto	CC(C)C(C)CCS	[CH2]C(C)C(C)C + [CH2]S	82.6
cyclopropyl	CC(C)C(C)CCC1CC1	[CH2]C(C)C(C)C + [CH2]C1CC1	85.5
methoxy	COCCC(C)C(C)C	[CH2]OC + [CH2]C(C)C(C)C	85.8
methyl	CCCC(C)C(C)C	[CH2]C + [CH2]C(C)C(C)C	87.6
ethyl	CCCCC(C)C(C)C	[CH2]CC + [CH2]C(C)C(C)C	88.0